Calculated bond lengths and angles (isolated molecules, atoms numbered as in the SMILES, hydrogens last)

O=[N+]([O-])c1ccc(/C=C/C=C\C2CC2)cc1:

bond: length (Å)
O1=N2: 1.223
N2-O3: 1.223
N2-C4: 1.465
C4:C5: 1.385
C5:C6: 1.387
C6:C7: 1.400
C7-C8: 1.461
C8=C9: 1.347
C9-C10: 1.446
C10=C11: 1.346
C11-C12: 1.468
C12-C13: 1.512
C13-C14: 1.495
C7:C15: 1.403
C15:C16: 1.384
C16:C4: 1.389
C14-C12: 1.512

angle: value (degrees)
O1-N2-O3: 124.7
O1-N2-C4: 117.6
O3-N2-C4: 117.7
N2-C4-C5: 119.1
N2-C4-C16: 118.9
C5-C4-C16: 122.0
C4-C5-C6: 118.4
C5-C6-C7: 121.4
C6-C7-C8: 118.9
C6-C7-C15: 118.3
C8-C7-C15: 122.8
C7-C8-C9: 126.0
C8-C9-C10: 122.8
C9-C10-C11: 125.6

O=[N+]([O-])c1ccc(/C=C\C=C/CCO)cc1:

bond: length (Å)
O1=N2: 1.222
N2-O3: 1.223
N2-C4: 1.467
C4:C5: 1.387
C5:C6: 1.386
C6:C7: 1.401
C7-C8: 1.469
C8=C9: 1.348
C9-C10: 1.454
C10=C11: 1.346
C11-C12: 1.497
C12-C13: 1.527
C13-O14: 1.416
C7:C15: 1.400
C15:C16: 1.388
C16:C4: 1.386

angle: value (degrees)
O1-N2-O3: 124.8
O1-N2-C4: 117.6
O3-N2-C4: 117.6
N2-C4-C5: 118.9
N2-C4-C16: 118.9
C5-C4-C16: 122.2
C4-C5-C6: 118.4
C5-C6-C7: 121.2
C6-C7-C8: 118.9
C6-C7-C15: 118.6
C8-C7-C15: 122.5
C7-C8-C9: 127.2
C8-C9-C10: 126.1
C9-C10-C11: 125.1

O=[N+]([O-])c1ccc(/C=C\C=C\CCO)cc1:

bond: length (Å)
O1=N2: 1.222
N2-O3: 1.222
N2-C4: 1.467
C4:C5: 1.386
C5:C6: 1.387
C6:C7: 1.400
C7-C8: 1.469
C8=C9: 1.347
C9-C10: 1.452
C10=C11: 1.343
C11-C12: 1.494
C12-C13: 1.527
C13-O14: 1.414
C7:C15: 1.400
C15:C16: 1.386
C16:C4: 1.387

angle: value (degrees)
O1-N2-O3: 124.8
O1-N2-C4: 117.6
O3-N2-C4: 117.6
N2-C4-C5: 119.0
N2-C4-C16: 118.9
C5-C4-C16: 122.1
C4-C5-C6: 118.6
C5-C6-C7: 121.0
C6-C7-C8: 122.5
C6-C7-C15: 118.6
C8-C7-C15: 118.9
C7-C8-C9: 127.1
C8-C9-C10: 127.1
C9-C10-C11: 122.7

O=[N+]([O-])c1ccc(/C=C/C=C/CF)cc1:

bond: length (Å)
O1=N2: 1.223
N2-O3: 1.223
N2-C4: 1.465
C4:C5: 1.385
C5:C6: 1.387
C6:C7: 1.400
C7-C8: 1.462
C8=C9: 1.345
C9-C10: 1.448
C10=C11: 1.339
C11-C12: 1.489
C12-F13: 1.382
C7:C14: 1.402
C14:C15: 1.384
C15:C4: 1.389

angle: value (degrees)
O1-N2-O3: 124.7
O1-N2-C4: 117.7
O3-N2-C4: 117.6
N2-C4-C5: 119.0
N2-C4-C15: 118.9
C5-C4-C15: 122.0
C4-C5-C6: 118.4
C5-C6-C7: 121.4
C6-C7-C8: 118.7
C6-C7-C14: 118.3
C8-C7-C14: 123.0
C7-C8-C9: 126.4
C8-C9-C10: 123.0
C9-C10-C11: 123.0

O=[N+]([O-])c1ccc(/C=C\C=C/CF)cc1:

bond: length (Å)
O1=N2: 1.222
N2-O3: 1.222
N2-C4: 1.467
C4:C5: 1.387
C5:C6: 1.385
C6:C7: 1.401
C7-C8: 1.468
C8=C9: 1.347
C9-C10: 1.454
C10=C11: 1.343
C11-C12: 1.488
C12-F13: 1.391
C7:C14: 1.400
C14:C15: 1.387
C15:C4: 1.386

angle: value (degrees)
O1-N2-O3: 124.8
O1-N2-C4: 117.6
O3-N2-C4: 117.6
N2-C4-C5: 118.9
N2-C4-C15: 118.9
C5-C4-C15: 122.2
C4-C5-C6: 118.4
C5-C6-C7: 121.2
C6-C7-C8: 118.8
C6-C7-C14: 118.6
C8-C7-C14: 122.5
C7-C8-C9: 127.4
C8-C9-C10: 126.1
C9-C10-C11: 125.7

O=[N+]([O-])c1ccc(/C=C\C=C/CO)cc1:

bond: length (Å)
O1=N2: 1.222
N2-O3: 1.222
N2-C4: 1.467
C4:C5: 1.386
C5:C6: 1.386
C6:C7: 1.400
C7-C8: 1.469
C8=C9: 1.348
C9-C10: 1.454
C10=C11: 1.344
C11-C12: 1.495
C12-O13: 1.423
C7:C14: 1.400
C14:C15: 1.387
C15:C4: 1.386

angle: value (degrees)
O1-N2-O3: 124.8
O1-N2-C4: 117.6
O3-N2-C4: 117.6
N2-C4-C5: 118.9
N2-C4-C15: 118.9
C5-C4-C15: 122.2
C4-C5-C6: 118.4
C5-C6-C7: 121.2
C6-C7-C8: 118.9
C6-C7-C14: 118.6
C8-C7-C14: 122.4
C7-C8-C9: 127.3
C8-C9-C10: 126.0
C9-C10-C11: 125.8